Bond dissociation enthalpy by substituent, calculated (gas phase, 298.15 K, from a machine-learned potential, ±0.02 eV):

{"substituent": "propargyl", "molecule": "C#CCC(CO)CCC(=O)O", "product": "C#CCC([CH2])CCC(=O)O + [OH]", "bond_dissociation_enthalpy_ev": 4.185}
{"substituent": "cyano", "molecule": "N#CC(CO)CCC(=O)O", "product": "[CH2]C(C#N)CCC(=O)O + [OH]", "bond_dissociation_enthalpy_ev": 4.214}
{"substituent": "phenyl", "molecule": "O=C(O)CCC(CO)c1ccccc1", "product": "[CH2]C(CCC(=O)O)c1ccccc1 + [OH]", "bond_dissociation_enthalpy_ev": 4.114}
{"substituent": "phenoxy", "molecule": "O=C(O)CCC(CO)Oc1ccccc1", "product": "[CH2]C(CCC(=O)O)Oc1ccccc1 + [OH]", "bond_dissociation_enthalpy_ev": 4.113}
{"substituent": "4-pyridyl", "molecule": "O=C(O)CCC(CO)c1ccncc1", "product": "[CH2]C(CCC(=O)O)c1ccncc1 + [OH]", "bond_dissociation_enthalpy_ev": 4.127}
{"substituent": "H", "molecule": "O=C(O)CCCCO", "product": "[CH2]CCCC(=O)O + [OH]", "bond_dissociation_enthalpy_ev": 4.163}
{"substituent": "methyl", "molecule": "CC(CO)CCC(=O)O", "product": "[CH2]C(C)CCC(=O)O + [OH]", "bond_dissociation_enthalpy_ev": 4.168}

{"substituent": "chloromethyl", "molecule": "O=C(CC(F)F)SCCCl", "product": "O=C(CC(F)F)S[CH]CCl + [H]", "bond_dissociation_enthalpy_ev": 4.133}
{"substituent": "H", "molecule": "CSC(=O)CC(F)F", "product": "[CH2]SC(=O)CC(F)F + [H]", "bond_dissociation_enthalpy_ev": 4.163}
{"substituent": "cyanomethyl", "molecule": "N#CCCSC(=O)CC(F)F", "product": "N#CC[CH]SC(=O)CC(F)F + [H]", "bond_dissociation_enthalpy_ev": 4.217}
{"substituent": "methoxycarbonyl", "molecule": "COC(=O)CSC(=O)CC(F)F", "product": "COC(=O)[CH]SC(=O)CC(F)F + [H]", "bond_dissociation_enthalpy_ev": 3.891}
{"substituent": "chloro", "molecule": "O=C(CC(F)F)SCCl", "product": "O=C(CC(F)F)S[CH]Cl + [H]", "bond_dissociation_enthalpy_ev": 4.101}
{"substituent": "dihydroxyboryl", "molecule": "O=C(CC(F)F)SCB(O)O", "product": "O=C(CC(F)F)S[CH]B(O)O + [H]", "bond_dissociation_enthalpy_ev": 3.971}

{"substituent": "phenyl", "molecule": "O=C(O)C(Br)Cc1ccccc1", "product": "O=C(O)[C](Br)Cc1ccccc1 + [H]", "bond_dissociation_enthalpy_ev": 3.948}
{"substituent": "H", "molecule": "CC(Br)C(=O)O", "product": "C[C](Br)C(=O)O + [H]", "bond_dissociation_enthalpy_ev": 4.021}
{"substituent": "4-fluorophenyl", "molecule": "O=C(O)C(Br)Cc1ccc(F)cc1", "product": "O=C(O)[C](Br)Cc1ccc(F)cc1 + [H]", "bond_dissociation_enthalpy_ev": 3.948}
{"substituent": "aminomethyl", "molecule": "NCCC(Br)C(=O)O", "product": "NCC[C](Br)C(=O)O + [H]", "bond_dissociation_enthalpy_ev": 3.990}
{"substituent": "silyl", "molecule": "O=C(O)C(Br)C[SiH3]", "product": "O=C(O)[C](Br)C[SiH3] + [H]", "bond_dissociation_enthalpy_ev": 3.808}
{"substituent": "mercapto", "molecule": "O=C(O)C(Br)CS", "product": "O=C(O)[C](Br)CS + [H]", "bond_dissociation_enthalpy_ev": 3.928}